**Bonds broken and formed, calculated (gas phase, 298.15 K, bond dissociation enthalpies in kJ/mol, ±2 kJ/mol)**

CCNC[N+](=O)[O-] + hydrogen peroxide (OO) -> water (O) + O=[N+]([O-])CNCCO
Broken: H-C in CCNC[N+](=O)[O-] 426.9, O-O in hydrogen peroxide (OO) 209.5
Formed: H-O in water (O) 496.4, C-O in O=[N+]([O-])CNCCO 400.1
ΔH = 636.4 - 896.5 = -260.1 kJ/mol